**Computed geometry (gas phase, Å, at the energy minimum)**

28
C10H13NO4
H 2.283 -3.049 -2.126
C 1.971 0.512 -0.675
C 0.899 -0.037 -1.377
O -1.853 -0.914 3.952
H -3.043 0.567 1.747
O -2.705 0.898 -0.828
H 1.881 1.511 -0.268
C 1.026 -1.327 -1.893
C 3.262 -1.496 -1.013
C -1.466 0.272 -0.553
H -2.592 1.829 -0.610
H 3.971 0.230 0.048
H 0.204 -1.761 -2.449
C 2.198 -2.053 -1.713
H -0.862 2.144 1.952
O -1.209 1.127 3.634
H -1.635 -0.800 -0.672
H -0.220 1.790 -1.406
N -1.694 0.065 3.250
H -0.794 0.571 -2.542
C -0.389 0.722 -1.542
H -2.325 -1.062 1.630
H 4.175 -2.057 -0.876
C -1.062 0.545 0.892
C -2.127 -0.013 1.822
C 3.147 -0.211 -0.494
O -0.934 1.948 1.011
H -0.107 0.048 1.099

Structure: O=[N+]([O-])C[C@H](O)[C@@H](O)Cc1ccccc1